Reaction enthalpies from bond strengths, calculated (gas phase, 298.15 K, bond dissociation enthalpies in kJ/mol, from a machine-learned potential, ±2 kJ/mol)

CSC(O)=CC(C)=O + C -> CC + CC(=O)C=C(O)S: ΔH 11.2 kJ/mol
  broken: C-S in CSC(O)=CC(C)=O 303.1, C-H in C 438.0
  formed: C-C in CC 376.5, S-H in CC(=O)C=C(O)S 353.4